# Conformers, calculated (gas phase, atoms numbered as in the SMILES, hydrogens last, ±0.1 kcal/mol)

## C[Si](C)(C)[C@@H]1CCCCN[C@@H](OCNS(=O)(=O)c2ccnnc2)C1

conformer: shape | energy above the lowest (kcal/mol)
- 1: C1-Si2-C5-C6 69°; N10-C11-O12-C13 -67°; C11-O12-C13-N14 81°; O12-C13-N14-S15 78°; C13-N14-S15-O16 176°; hydrogen bond N14-H···N10 2.24 Å | 0.00
- 2: C1-Si2-C5-C6 -55°; N10-C11-O12-C13 -69°; C11-O12-C13-N14 173°; O12-C13-N14-S15 -89°; C13-N14-S15-O16 -53° | 2.39
- 3: C1-Si2-C5-C6 -57°; N10-C11-O12-C13 -156°; C11-O12-C13-N14 73°; O12-C13-N14-S15 69°; C13-N14-S15-O16 42° | 6.86
- 4: C1-Si2-C5-C6 -174°; N10-C11-O12-C13 -88°; C11-O12-C13-N14 52°; O12-C13-N14-S15 -117°; C13-N14-S15-O16 144°; hydrogen bond N14-H···N10 2.05 Å | 8.39

## C[Si](C)(C)[C@@H]1CCCCN[C@H](OCNS(=O)(=O)c2ccnnc2)C1

- 1: C1-Si2-C5-C6 68°; N10-C11-O12-C13 60°; C11-O12-C13-N14 70°; O12-C13-N14-S15 -104°; C13-N14-S15-O16 -144° | 0.00
- 2: C1-Si2-C5-C6 68°; N10-C11-O12-C13 158°; C11-O12-C13-N14 -176°; O12-C13-N14-S15 -81°; C13-N14-S15-O16 176° | 0.66
- 3: C1-Si2-C5-C6 67°; N10-C11-O12-C13 147°; C11-O12-C13-N14 -68°; O12-C13-N14-S15 -52°; C13-N14-S15-O16 -159°; hydrogen bond N10-H···O17 2.29 Å | 2.61
- 4: C1-Si2-C5-C6 177°; N10-C11-O12-C13 157°; C11-O12-C13-N14 -170°; O12-C13-N14-S15 72°; C13-N14-S15-O16 174° | 3.07
- 5: C1-Si2-C5-C6 -164°; N10-C11-O12-C13 -172°; C11-O12-C13-N14 -64°; O12-C13-N14-S15 178°; C13-N14-S15-O16 15° | 4.05

## C[Si](C)(C)[C@@H]1CCCCOC1

conformer: shape; energy above the lowest (kcal/mol)
- 1: C1-Si2-C5-C6 -171°; 0.00
- 2: C1-Si2-C5-C6 -61°; 1.18
- 3: C1-Si2-C5-C6 -153°; 2.04
- 4: C1-Si2-C5-C6 62°; 2.43
- 5: C1-Si2-C5-C6 176°; 2.86